Conformers (computed, gas phase, atoms numbered as in the SMILES, hydrogens last, ±0.1 kcal/mol)

Cl[C@H](Cc1cccs1)[C@H]1CO1:

conformer	shape	relative energy (kcal/mol)
1	Cl1-C2-C3-C4 173°; C2-C3-C4-C5 -76°; Cl1-C2-C9-C10 -148°	0.00
2	Cl1-C2-C3-C4 176°; C2-C3-C4-C5 97°; Cl1-C2-C9-C10 -12°	0.39
3	Cl1-C2-C3-C4 174°; C2-C3-C4-C5 -77°; Cl1-C2-C9-C10 -15°	0.95
4	Cl1-C2-C3-C4 -70°; C2-C3-C4-C5 82°; Cl1-C2-C9-C10 -150°	1.01
5	Cl1-C2-C3-C4 66°; C2-C3-C4-C5 -97°; Cl1-C2-C9-C10 -146°	1.10

Cl[C@H](Cc1cccs1)[C@@H]1CO1:

conformer	shape	relative energy (kcal/mol)
1	Cl1-C2-C3-C4 -69°; C2-C3-C4-C5 -89°; Cl1-C2-C9-C10 -99°	0.00
2	Cl1-C2-C3-C4 65°; C2-C3-C4-C5 -102°; Cl1-C2-C9-C10 -95°	0.08
3	Cl1-C2-C3-C4 -67°; C2-C3-C4-C5 82°; Cl1-C2-C9-C10 -97°	0.21
4	Cl1-C2-C3-C4 180°; C2-C3-C4-C5 100°; Cl1-C2-C9-C10 -84°	0.94

C#Cc1ccc2cccc(O)c2c1:

conformer	shape	relative energy (kcal/mol)
1	C9-C10-O11-H20 0°	0.00
2	C9-C10-O11-H20 -180°	1.28

CC(=O)CCC(=O)O/N=C/c1ccc(C#N)cc1:

conformer	shape	relative energy (kcal/mol)
1	C1-C2-C4-C5 166°; C2-C4-C5-C6 -66°; C4-C5-C6-O7 -18°; C5-C6-O8-N9 176°; C6-O8-N9-C10 173°	0.00
2	C1-C2-C4-C5 158°; C2-C4-C5-C6 -66°; C4-C5-C6-O7 -8°; C5-C6-O8-N9 -180°; C6-O8-N9-C10 180°	0.05
3	C1-C2-C4-C5 157°; C2-C4-C5-C6 -68°; C4-C5-C6-O7 -5°; C5-C6-O8-N9 2°; C6-O8-N9-C10 -177°	0.49
4	C1-C2-C4-C5 -179°; C2-C4-C5-C6 180°; C4-C5-C6-O7 0°; C5-C6-O8-N9 -180°; C6-O8-N9-C10 -180°	0.98

CC(=O)CCC(=O)O/N=C\c1ccc(C#N)cc1:

conformer	shape	relative energy (kcal/mol)
1	C1-C2-C4-C5 -173°; C2-C4-C5-C6 64°; C4-C5-C6-O7 36°; C5-C6-O8-N9 -171°; C6-O8-N9-C10 -145°	0.00
2	C1-C2-C4-C5 158°; C2-C4-C5-C6 -86°; C4-C5-C6-O7 -142°; C5-C6-O8-N9 -174°; C6-O8-N9-C10 -174°	1.38

CC(C)(CO)n1nnc(C=O)n1:

conformer	shape	relative energy (kcal/mol)
1	C1-C2-C4-O5 172°; C2-C4-O5-H21 69°; C1-C2-N6-N7 -41°; N8-C9-C10-O11 -179°; hydrogen bond O5-H···N12 2.14 Å	0.00
2	C1-C2-C4-O5 177°; C2-C4-O5-H21 75°; C1-C2-N6-N7 124°; N8-C9-C10-O11 1°; hydrogen bond O5-H···N7 2.18 Å	0.55
3	C1-C2-C4-O5 -179°; C2-C4-O5-H21 155°; C1-C2-N6-N7 -116°; N8-C9-C10-O11 180°	2.01
4	C1-C2-C4-O5 61°; C2-C4-O5-H21 168°; C1-C2-N6-N7 -7°; N8-C9-C10-O11 179°	2.62
5	C1-C2-C4-O5 63°; C2-C4-O5-H21 -179°; C1-C2-N6-N7 119°; N8-C9-C10-O11 179°	2.77